**Computed geometry (gas phase, Å, at the energy minimum)**

31
C14H15NO
H 3.11 -2.35 0.96
C 4.09 -1.37 -0.60
C -0.82 3.17 0.44
H 3.45 -0.65 1.26
C 3.12 -1.36 0.50
C -0.43 -1.58 -0.85
C -1.53 3.44 -0.73
C -0.91 1.92 1.04
H -2.73 -0.92 0.84
H -0.36 1.71 1.94
H -1.74 -0.37 2.18
H -0.62 -0.65 -1.38
H -1.09 -2.35 -1.26
H 1.23 -2.97 -0.66
C 0.73 -0.90 1.15
N 4.82 -1.37 -1.49
C -1.71 0.92 0.48
H -0.19 3.93 0.88
H -1.46 4.42 -1.19
H -3.06 0.45 -1.12
C -1.78 -0.45 1.10
H 1.75 0.02 -0.44
C 1.73 -0.99 0.01
H 1.44 -1.83 -1.99
H -2.90 2.67 -2.19
C -0.63 -1.37 0.66
O 0.99 -0.54 2.27
C 1.06 -1.94 -0.98
H -0.78 -2.35 1.13
C -2.43 1.21 -0.69
C -2.34 2.46 -1.29
SMILES: N#CC[C@H]1CC[C@H](Cc2ccccc2)C1=O